## Reaction thermochemistry (computed, isolated molecules, 298.15 K, ±3 kJ/mol)

reaction,type,ΔH (kJ/mol),ΔG (kJ/mol)
CC(=O)OCC(C)C(=O)NCC1CC1 + ClCl ⇌ CC(=O)OCC(C)C(=O)NC(Cl)C1CC1 + Cl,chlorination of a saturated carbon,-137,-133
CC(=O)OCC(C)C(=O)NCC1CC1 + C ⇌ CCC(=O)NCC1CC1 + CCOC(C)=O,exchange of groups with methane,18,3
CC(=O)OCC(C)C(=O)NCC1CC1 + O ⇌ CC(=O)O + CC(CO)C(=O)NCC1CC1,hydrolysis of the C(=O)-O bond,11,4
CC(=O)OCC(C)C(=O)NCC1CC1 + O ⇌ CC(=O)OCC(C)C(=O)O + NCC1CC1,hydrolysis of the C(=O)-N bond,32,22
CC(=O)OCC(C)C(=O)NCC1CC1 + C ⇌ CC(=O)OCC(C)C + O=CNCC1CC1,exchange of groups with methane,36,23
CC(=O)OCC(C)C(=O)NCC1CC1 + [H][H] ⇌ CCCCNC(=O)C(C)COC(C)=O,opening of the three-membered ring with hydrogen,-154,-120
CC(=O)OCC(C)C(=O)NCC1CC1 + ClCl ⇌ CC(=O)OCC(CCl)C(=O)NCC1CC1 + Cl,chlorination of a saturated carbon,-120,-116
CC(=O)OCC(C)C(=O)NCC1CC1 + [H][H] ⇌ CC(=O)OCC(C)C(=O)NCC(C)C,opening of the three-membered ring with hydrogen,-161,-126